Calculated positions (Å), relaxed molecules. Atoms in the order of the SMILES, hydrogens last

CC(=O)OCC(=O)O/N=C/CN:

Angles: C1–C2–O3 126°, C1–C2–O4 111°, O3–C2–O4 123°, C2–O4–C5 114°, O4–C5–C6 109°, C5–C6–O7 125°, C5–C6–O8 117°, O7–C6–O8 119°, C6–O8–N9 113°, O8–N9–C10 109°, N9–C10–C11 120°, C10–C11–N12 117°

atom  x (Å)   y (Å)   z (Å)
C1    -4.201  1.017   1.228
C2    -2.947  0.321   0.807
O3    -2.728  -0.858  0.880
O4    -2.046  1.209   0.318
C5    -0.774  0.657   0.041
C6    -0.027  0.455   1.346
O7    -0.462  0.722   2.423
O8    1.231   -0.065  1.260
N9    1.643   -0.288  -0.079
C10   2.802   -0.810  -0.078
C11   3.479   -1.139  -1.377
N12   2.754   -0.845  -2.594
H13   -3.989  1.591   2.128
H14   -4.971  0.282   1.433
H15   -4.526  1.710   0.456
H16   -0.857  -0.290  -0.487
H17   -0.249  1.371   -0.586
H18   3.311   -1.019  0.859
H19   3.733   -2.201  -1.359
H20   4.434   -0.609  -1.394
H21   2.516   0.137   -2.627
H22   1.874   -1.345  -2.602

COc1ccc([C@H]2COC(=O)[C@@H]2C#N)cc1:

Angles: C1–O2–C3 117°, O2–C3–C4 116°, O2–C3–C16 125°, C4–C3–C16 120°, C3–C4–C5 120°, C4–C5–C6 121°, C5–C6–C7 122°, C5–C6–C15 118°, C7–C6–C15 120°, C6–C7–C8 115°, C6–C7–C12 116°, C8–C7–C12 100°, C7–C8–O9 106°, C8–O9–C10 111°, O9–C10–O11 124°, O9–C10–C12 108°, O11–C10–C12 128°, C7–C12–C10 103°, C7–C12–C13 114°, C10–C12–C13 113°, C12–C13–N14 177°, C6–C15–C16 122°, C3–C16–C15 119°

atom  x (Å)   y (Å)   z (Å)
C1    -4.657  -0.244  -0.533
O2    -3.649  0.681   -0.898
C3    -2.368  0.335   -0.623
C4    -1.398  1.280   -0.970
C5    -0.062  1.023   -0.727
C6    0.347   -0.178  -0.136
C7    1.791   -0.458  0.158
C8    2.744   -0.304  -1.027
O9    4.045   -0.080  -0.459
C10   3.945   0.381   0.808
O11   4.884   0.663   1.483
C12   2.459   0.486   1.168
C13   2.178   0.166   2.559
N14   1.912   -0.126  3.644
C15   -0.629  -1.105  0.204
C16   -1.982  -0.863  -0.033
H17   -5.598  0.212   -0.824
H18   -4.655  -0.422  0.543
H19   -4.533  -1.191  -1.060
H20   -1.718  2.205   -1.426
H21   0.668   1.775   -1.001
H22   1.887   -1.475  0.544
H23   2.799   -1.192  -1.647
H24   2.483   0.555   -1.646
H25   2.155   1.518   0.975
H26   -0.338  -2.036  0.673
H27   -2.709  -1.607  0.250

OCC1=CC1:

Angles: O1–C2–C3 113°, C2–C3–C4 151°, C2–C3–C5 144°, C4–C3–C5 65°, C3–C4–C5 64°, C3–C5–C4 51°

atom  x (Å)   y (Å)   z (Å)
O1    -0.642  -2.160  0.005
C2    -0.533  -0.955  0.735
C3    0.137   0.123   -0.015
C4    0.703   0.568   -1.089
C5    0.559   1.566   0.031
H6    -1.034  -1.953  -0.845
H7    -1.515  -0.598  1.066
H8    0.040   -1.188  1.632
H9    1.048   0.410   -2.093
H10   1.433   1.841   0.614
H11   -0.195  2.345   -0.040